Relaxed molecules, calculated positions (Å). Atoms in no particular order

O1: at (-2.753, 1.333, 1.628)
C2: at (1.543, -0.671, 0.153)
H3: at (-0.037, -0.902, 1.541)
H4: at (3.728, -0.736, -2.150)
H5: at (-0.156, -1.966, 0.155)
H6: at (-2.798, 1.026, -1.345)
H7: at (-4.003, -0.149, -0.696)
C8: at (-0.829, 0.017, -0.170)
O9: at (-0.571, 1.081, -0.645)
O10: at (-4.344, 2.122, 0.374)
N11: at (-3.415, 1.371, 0.612)
C12: at (0.125, -0.960, 0.464)
O13: at (1.945, -0.932, -1.121)
C14: at (-3.091, 0.403, -0.506)
H15: at (4.694, 0.217, 0.221)
C16: at (2.573, -0.177, 0.881)
O17: at (-2.105, -0.485, -0.112)
H18: at (2.535, 0.118, 1.915)
C19: at (3.699, -0.123, -0.003)
C20: at (3.259, -0.589, -1.196)

Bonds of each atom but hydrogen, with their lengths:
O1: N11 1.213
C2: C12 1.480, O13 1.361, C16 1.355
C8: O9 1.193, C12 1.506, O17 1.372
O9: C8 1.193
O10: N11 1.218
N11: O1 1.213, O10 1.218, C14 1.514
C12: C2 1.480, H3 1.091, H5 1.089, C8 1.506
O13: C2 1.361, C20 1.360
C14: H6 1.085, H7 1.083, N11 1.514, O17 1.384
C16: C2 1.355, H18 1.076, C19 1.433
O17: C8 1.372, C14 1.384
C19: H15 1.075, C16 1.433, C20 1.354
C20: H4 1.073, O13 1.360, C19 1.354

Double bonds: O1=N11, C8=O9
Aromatic bonds: C2:O13, C2:C16, O13:C20, C16:C19, C19:C20

SMILES: O=C(Cc1ccco1)OC[N+](=O)[O-]

Atoms in the order of the SMILES: O9, C8, C12, C2, C16, C19, C20, O13, O17, C14, N11, O1, O10

H1: at (-2.153, -1.156, -2.330)
C2: at (1.923, 0.178, 0.185)
H3: at (1.616, -0.197, -0.794)
C4: at (-2.133, -0.288, -1.676)
H5: at (-2.367, 0.612, -2.240)
H6: at (1.994, 1.267, 0.099)
H7: at (-1.301, -0.271, 1.256)
O8: at (-0.753, 0.943, -0.337)
O9: at (3.142, -0.377, 0.586)
C10: at (0.833, -0.145, 1.175)
H11: at (-0.627, 1.334, 1.611)
O12: at (1.061, -0.837, 2.143)
O13: at (-0.806, -0.238, -1.187)
C14: at (-0.541, 0.456, 0.967)
H15: at (2.959, -0.860, 1.401)
H16: at (-2.846, -0.420, -0.861)

Bonds of each atom but hydrogen, with their lengths:
C2: H3 1.092, H6 1.095, O9 1.398, C10 1.507
C4: H1 1.087, H5 1.088, O13 1.415, H16 1.091
O8: O13 1.456, C14 1.408
O9: C2 1.398, H15 0.965
C10: C2 1.507, O12 1.212, C14 1.514
O12: C10 1.212
O13: C4 1.415, O8 1.456
C14: H7 1.091, O8 1.408, C10 1.514, H11 1.092

Double bond: C10=O12

SMILES: COOCC(=O)CO

Atoms in the order of the SMILES: C4, O13, O8, C14, C10, O12, C2, O9

H1: at (1.734, 1.084, -2.042)
H2: at (0.750, 2.623, -0.315)
H3: at (2.365, 3.317, 1.465)
C4: at (1.622, 0.654, 0.053)
H5: at (1.381, -0.189, 0.703)
N6: at (-3.942, -1.014, 2.050)
O7: at (1.088, -2.899, -2.349)
H8: at (-1.888, -2.673, 1.767)
H9: at (3.262, -1.185, -1.681)
C10: at (-2.956, 0.084, 0.124)
C11: at (2.930, 1.337, 0.520)
C12: at (-2.950, -0.944, 1.069)
C13: at (1.516, 0.237, -1.387)
C14: at (1.201, -1.742, -2.041)
C15: at (0.857, 1.917, 0.510)
N16: at (2.282, -0.963, -1.739)
H17: at (3.394, 1.886, -0.302)
H18: at (-0.098, -2.501, 0.095)
H19: at (-0.148, -0.198, -2.772)
C20: at (-0.885, -1.758, 0.108)
H21: at (-1.963, 0.983, -1.540)
C22: at (-1.902, -1.864, 1.047)
C23: at (0.233, -0.561, -1.817)
H24: at (-0.111, 1.774, 0.984)
C25: at (-1.936, 0.182, -0.812)
H26: at (-3.764, 0.804, 0.123)
H27: at (3.682, 0.720, 1.008)
H28: at (-4.817, -0.596, 1.779)
H29: at (1.953, 1.871, 2.401)
H30: at (-4.084, -1.937, 2.424)
C31: at (2.071, 2.273, 1.398)
C32: at (-0.879, -0.728, -0.832)

Bonds of each atom but hydrogen, with their lengths:
C4: H5 1.091, C11 1.548, C13 1.503, C15 1.546
N6: C12 1.397, H28 1.007, H30 1.006
O7: C14 1.203
C10: C12 1.396, C25 1.388, H26 1.082
C11: C4 1.548, H17 1.092, H27 1.088, C31 1.544
C12: N6 1.397, C10 1.396, C22 1.395
C13: H1 1.093, C4 1.503, N16 1.467, C23 1.571
C14: O7 1.203, N16 1.366, C23 1.543
C15: H2 1.091, C4 1.546, H24 1.087, C31 1.546
N16: H9 1.007, C13 1.467, C14 1.366
C20: H18 1.082, C22 1.388, C32 1.394
C22: H8 1.083, C12 1.395, C20 1.388
C23: C13 1.571, C14 1.543, H19 1.090, C32 1.495
C25: C10 1.388, H21 1.083, C32 1.395
C31: H3 1.087, C11 1.544, C15 1.546, H29 1.087
C32: C20 1.394, C23 1.495, C25 1.395

Double bond: O7=C14
Aromatic bonds: C10:C12, C10:C25, C12:C22, C20:C22, C20:C32, C25:C32

SMILES: Nc1ccc([C@@H]2C(=O)N[C@@H]2C2CCC2)cc1

Atoms in the order of the SMILES: N6, C12, C22, C20, C32, C23, C14, O7, N16, C13, C4, C11, C31, C15, C25, C10

F1: at (3.702, -1.496, -0.075)
H2: at (2.009, -2.321, 0.593)
C3: at (-0.100, 1.302, 0.784)
H4: at (2.711, 2.560, 2.229)
C5: at (-2.473, -1.115, -1.488)
C6: at (-2.440, -0.105, -0.824)
H7: at (3.655, 0.450, 1.327)
H8: at (-3.463, 1.585, -0.053)
H9: at (1.963, -1.671, -1.058)
H10: at (-0.175, -0.567, -0.275)
H11: at (-3.432, -2.860, -2.174)
C12: at (2.612, 0.690, 1.184)
C13: at (-2.486, -2.334, -2.288)
C14: at (0.738, 2.173, 1.492)
H15: at (-2.353, -2.102, -3.343)
C16: at (-1.498, 1.696, 0.614)
C17: at (-2.496, 1.098, -0.068)
H18: at (-1.761, 2.620, 1.115)
C19: at (2.079, 1.873, 1.686)
C20: at (1.792, -0.187, 0.482)
C21: at (2.319, -1.492, -0.044)
H22: at (0.328, 3.093, 1.886)
C23: at (0.450, 0.118, 0.280)
H24: at (-1.685, -3.007, -1.985)

Bonds of each atom but hydrogen, with their lengths:
F1: C21 1.383
C3: C14 1.401, C16 1.462, C23 1.399
C5: C6 1.209, C13 1.458
C6: C5 1.209, C17 1.422
C12: H7 1.080, C19 1.391, C20 1.391
C13: C5 1.458, H11 1.088, H15 1.088, H24 1.089
C14: C3 1.401, C19 1.388, H22 1.082
C16: C3 1.462, C17 1.349, H18 1.083
C17: C6 1.422, H8 1.083, C16 1.349
C19: H4 1.080, C12 1.391, C14 1.388
C20: C12 1.391, C21 1.502, C23 1.391
C21: F1 1.383, H2 1.090, H9 1.089, C20 1.502
C23: C3 1.399, H10 1.081, C20 1.391

Double bond: C16=C17
Triple bond: C5#C6
Aromatic bonds: C3:C14, C3:C23, C12:C19, C12:C20, C14:C19, C20:C23

C17=C16 Z: C6 and C3 on the same side

SMILES: CC#C/C=C\c1cccc(CF)c1

Atoms in the order of the SMILES: C13, C5, C6, C17, C16, C3, C14, C19, C12, C20, C21, F1, C23